## Bond dissociation enthalpy by substituent (computed, isolated molecules, 298.15 K, ±2 kJ/mol)

substituent: molecule, product, bond dissociation enthalpy (kJ/mol)
H: Cc1ccc(CCF)cc1, [CH2]Cc1ccc(C)cc1 + [F], 475.3
methoxymethyl: COCC(F)Cc1ccc(C)cc1, COC[CH]Cc1ccc(C)cc1 + [F], 480.5
silyl: Cc1ccc(CC(F)[SiH3])cc1, Cc1ccc(C[CH][SiH3])cc1 + [F], 442.9
propargyl: C#CCC(F)Cc1ccc(C)cc1, C#CC[CH]Cc1ccc(C)cc1 + [F], 484.3
allyl: C=CCC(F)Cc1ccc(C)cc1, C=CC[CH]Cc1ccc(C)cc1 + [F], 483.7
aminomethyl: Cc1ccc(CC(F)CN)cc1, Cc1ccc(C[CH]CN)cc1 + [F], 484.2
methoxy: COC(F)Cc1ccc(C)cc1, CO[CH]Cc1ccc(C)cc1 + [F], 495.7
trifluoromethoxy: Cc1ccc(CC(F)OC(F)(F)F)cc1, Cc1ccc(C[CH]OC(F)(F)F)cc1 + [F], 494.1

methylsulfinyl: CN(C)C(=O)CS(C)=O, [CH3] + C[N]C(=O)CS(C)=O, 371.8
isopropenyl: C=C(C)CC(=O)N(C)C, C=C(C)CC(=O)[N]C + [CH3], 369.9
fluoro: CN(C)C(=O)CF, [CH3] + C[N]C(=O)CF, 372.9
mercapto: CN(C)C(=O)CS, [CH3] + C[N]C(=O)CS, 369.6
methoxycarbonyl: COC(=O)CC(=O)N(C)C, C[N]C(=O)CC(=O)OC + [CH3], 374.4
H: CC(=O)N(C)C, C[N]C(C)=O + [CH3], 369.2
bromo: CN(C)C(=O)CBr, [CH3] + C[N]C(=O)CBr, 370.6
2-oxopropyl: CC(=O)CCC(=O)N(C)C, C[N]C(=O)CCC(C)=O + [CH3], 368.1
methoxy: COCC(=O)N(C)C, C[N]C(=O)COC + [CH3], 372.2
formyl: CN(C)C(=O)CC=O, [CH3] + C[N]C(=O)CC=O, 375.1
chloro: CN(C)C(=O)CCl, [CH3] + C[N]C(=O)CCl, 371.1
cyclobutyl: CN(C)C(=O)CC1CCC1, [CH3] + C[N]C(=O)CC1CCC1, 369.1
phenoxy: CN(C)C(=O)COc1ccccc1, [CH3] + C[N]C(=O)COc1ccccc1, 373.0
methoxymethyl: COCCC(=O)N(C)C, C[N]C(=O)CCOC + [CH3], 371.1
ethyl: CCCC(=O)N(C)C, CCCC(=O)[N]C + [CH3], 368.8
amino: CN(C)C(=O)CN, [CH3] + C[N]C(=O)CN, 368.9
isopropyl: CC(C)CC(=O)N(C)C, C[N]C(=O)CC(C)C + [CH3], 368.9
ethynyl: C#CCC(=O)N(C)C, C#CCC(=O)[N]C + [CH3], 371.5
acetyl: CC(=O)CC(=O)N(C)C, C[N]C(=O)CC(C)=O + [CH3], 377.2
propargyl: C#CCCC(=O)N(C)C, C#CCCC(=O)[N]C + [CH3], 371.9
carbamoyl: CN(C)C(=O)CC(N)=O, [CH3] + C[N]C(=O)CC(N)=O, 375.7
cyanomethyl: CN(C)C(=O)CCC#N, [CH3] + C[N]C(=O)CCC#N, 374.6
aminomethyl: CN(C)C(=O)CCN, [CH3] + C[N]C(=O)CCN, 372.1
4-pyridyl: CN(C)C(=O)Cc1ccncc1, [CH3] + C[N]C(=O)Cc1ccncc1, 370.7
vinyl: C=CCC(=O)N(C)C, C=CCC(=O)[N]C + [CH3], 371.6
4-methoxyphenyl: COc1ccc(CC(=O)N(C)C)cc1, C[N]C(=O)Cc1ccc(OC)cc1 + [CH3], 368.7
methylthio: CSCC(=O)N(C)C, C[N]C(=O)CSC + [CH3], 369.2
fluoromethyl: CN(C)C(=O)CCF, [CH3] + C[N]C(=O)CCF, 373.8
cyano: CN(C)C(=O)CC#N, [CH3] + C[N]C(=O)CC#N, 374.6
oxiranyl: CN(C)C(=O)CC1CO1, [CH3] + C[N]C(=O)CC1CO1, 372.7
4-chlorophenyl: CN(C)C(=O)Cc1ccc(Cl)cc1, [CH3] + C[N]C(=O)Cc1ccc(Cl)cc1, 371.8
chloromethyl: CN(C)C(=O)CCCl, [CH3] + C[N]C(=O)CCCl, 373.1
cyclopropyl: CN(C)C(=O)CC1CC1, [CH3] + C[N]C(=O)CC1CC1, 367.2
dimethylamino: CN(C)CC(=O)N(C)C, C[N]C(=O)CN(C)C + [CH3], 372.5
dimethylphosphino: CN(C)C(=O)CP(C)C, [CH3] + C[N]C(=O)CP(C)C, 367.6
nitro: CN(C)C(=O)C[N+](=O)[O-], [CH3] + C[N]C(=O)C[N+](=O)[O-], 376.3
methyl: CCC(=O)N(C)C, CCC(=O)[N]C + [CH3], 368.6
4-aminophenyl: CN(C)C(=O)Cc1ccc(N)cc1, [CH3] + C[N]C(=O)Cc1ccc(N)cc1, 368.3
4-nitrophenyl: CN(C)C(=O)Cc1ccc([N+](=O)[O-])cc1, [CH3] + C[N]C(=O)Cc1ccc([N+](=O)[O-])cc1, 371.2
acetamido: CC(=O)NCC(=O)N(C)C, C[N]C(=O)CNC(C)=O + [CH3], 377.1

nitro: COCNC(=O)OC[N+](=O)[O-], COC[N]C(=O)OC[N+](=O)[O-] + [H], 465.1
acetoxy: COCNC(=O)OCOC(C)=O, COC[N]C(=O)OCOC(C)=O + [H], 467.2
chloro: COCNC(=O)OCCl, COC[N]C(=O)OCCl + [H], 464.5
methylsulfonyl: COCNC(=O)OCS(C)(=O)=O, COC[N]C(=O)OCS(C)(=O)=O + [H], 468.4
hydroxy: COCNC(=O)OCO, COC[N]C(=O)OCO + [H], 461.9
phenyl: COCNC(=O)OCc1ccccc1, COC[N]C(=O)OCc1ccccc1 + [H], 458.8
methyl: CCOC(=O)NCOC, CCOC(=O)[N]COC + [H], 457.6
H: COCNC(=O)OC, COC[N]C(=O)OC + [H], 457.7
amino: COCNC(=O)OCN, COC[N]C(=O)OCN + [H], 450.0
trifluoromethyl: COCNC(=O)OCC(F)(F)F, COC[N]C(=O)OCC(F)(F)F + [H], 461.2
cyclopropyl: COCNC(=O)OCC1CC1, COC[N]C(=O)OCC1CC1 + [H], 456.3
mercapto: COCNC(=O)OCS, COC[N]C(=O)OCS + [H], 461.0
aminomethyl: COCNC(=O)OCCN, COC[N]C(=O)OCCN + [H], 459.1
methoxycarbonyl: COCNC(=O)OCC(=O)OC, COC[N]C(=O)OCC(=O)OC + [H], 456.2
acetyl: COCNC(=O)OCC(C)=O, COC[N]C(=O)OCC(C)=O + [H], 459.5
carboxy: COCNC(=O)OCC(=O)O, COC[N]C(=O)OCC(=O)O + [H], 460.6
bromo: COCNC(=O)OCBr, COC[N]C(=O)OCBr + [H], 464.9
methoxy: COCNC(=O)OCOC, COC[N]C(=O)OCOC + [H], 460.5
cyano: COCNC(=O)OCC#N, COC[N]C(=O)OCC#N + [H], 462.7
acetamido: COCNC(=O)OCNC(C)=O, COC[N]C(=O)OCNC(C)=O + [H], 462.5
ethyl: CCCOC(=O)NCOC, CCCOC(=O)[N]COC + [H], 457.0
dimethylamino: COCNC(=O)OCN(C)C, COC[N]C(=O)OCN(C)C + [H], 454.9
methylthio: COCNC(=O)OCSC, COC[N]C(=O)OCSC + [H], 452.7
ethynyl: C#CCOC(=O)NCOC, C#CCOC(=O)[N]COC + [H], 460.0
hydroxymethyl: COCNC(=O)OCCO, COC[N]C(=O)OCCO + [H], 463.8
formyl: COCNC(=O)OCC=O, COC[N]C(=O)OCC=O + [H], 460.1
vinyl: C=CCOC(=O)NCOC, C=CCOC(=O)[N]COC + [H], 459.0
benzyl: COCNC(=O)OCCc1ccccc1, COC[N]C(=O)OCCc1ccccc1 + [H], 458.0
tert-butyl: COCNC(=O)OCC(C)(C)C, COC[N]C(=O)OCC(C)(C)C + [H], 449.8
isopropyl: COCNC(=O)OCC(C)C, COC[N]C(=O)OCC(C)C + [H], 457.3
carbamoyl: COCNC(=O)OCC(N)=O, COC[N]C(=O)OCC(N)=O + [H], 457.6
fluoro: COCNC(=O)OCF, COC[N]C(=O)OCF + [H], 462.1